## Effects of one substituent, calculated (isolated molecules, 298.15 K, ±2 kJ/mol)

### Bond dissociation enthalpy

{"substituent": "4-(trifluoromethyl)phenyl", "molecule": "O=C=C(Cc1ccc(C(F)(F)F)cc1)C1CCC1", "product": "O=C=C([CH]c1ccc(C(F)(F)F)cc1)C1CCC1 + [H]", "bond_dissociation_enthalpy_kj_per_mol": 339}
{"substituent": "nitro", "molecule": "O=C=C(C[N+](=O)[O-])C1CCC1", "product": "O=C=C([CH][N+](=O)[O-])C1CCC1 + [H]", "bond_dissociation_enthalpy_kj_per_mol": 360}
{"substituent": "fluoromethyl", "molecule": "O=C=C(CCF)C1CCC1", "product": "O=C=C([CH]CF)C1CCC1 + [H]", "bond_dissociation_enthalpy_kj_per_mol": 370}
{"substituent": "2-oxopropyl", "molecule": "CC(=O)CCC(=C=O)C1CCC1", "product": "CC(=O)C[CH]C(=C=O)C1CCC1 + [H]", "bond_dissociation_enthalpy_kj_per_mol": 373}
{"substituent": "methoxy", "molecule": "COCC(=C=O)C1CCC1", "product": "CO[CH]C(=C=O)C1CCC1 + [H]", "bond_dissociation_enthalpy_kj_per_mol": 375}
{"substituent": "methylsulfinyl", "molecule": "CS(=O)CC(=C=O)C1CCC1", "product": "CS(=O)[CH]C(=C=O)C1CCC1 + [H]", "bond_dissociation_enthalpy_kj_per_mol": 375}
{"substituent": "H", "molecule": "CC(=C=O)C1CCC1", "product": "[CH2]C(=C=O)C1CCC1 + [H]", "bond_dissociation_enthalpy_kj_per_mol": 376}

{"substituent": "dimethylamino", "molecule": "CN(C)c1ccc(S(C)(=O)=O)cc1", "product": "CN(C)c1c[c]c(S(C)(=O)=O)cc1 + [H]", "bond_dissociation_enthalpy_kj_per_mol": 477}
{"substituent": "tert-butyl", "molecule": "CC(C)(C)c1ccc(S(C)(=O)=O)cc1", "product": "CC(C)(C)c1c[c]c(S(C)(=O)=O)cc1 + [H]", "bond_dissociation_enthalpy_kj_per_mol": 477}
{"substituent": "acetamido", "molecule": "CC(=O)Nc1ccc(S(C)(=O)=O)cc1", "product": "CC(=O)Nc1c[c]c(S(C)(=O)=O)cc1 + [H]", "bond_dissociation_enthalpy_kj_per_mol": 478}
{"substituent": "ethyl", "molecule": "CCc1ccc(S(C)(=O)=O)cc1", "product": "CCc1c[c]c(S(C)(=O)=O)cc1 + [H]", "bond_dissociation_enthalpy_kj_per_mol": 478}
{"substituent": "methylthio", "molecule": "CSc1ccc(S(C)(=O)=O)cc1", "product": "CSc1c[c]c(S(C)(=O)=O)cc1 + [H]", "bond_dissociation_enthalpy_kj_per_mol": 478}
{"substituent": "methoxy", "molecule": "COc1ccc(S(C)(=O)=O)cc1", "product": "COc1c[c]c(S(C)(=O)=O)cc1 + [H]", "bond_dissociation_enthalpy_kj_per_mol": 478}
{"substituent": "amino", "molecule": "CS(=O)(=O)c1ccc(N)cc1", "product": "CS(=O)(=O)c1[c]cc(N)cc1 + [H]", "bond_dissociation_enthalpy_kj_per_mol": 478}
{"substituent": "dimethoxyphosphoryloxy", "molecule": "COP(=O)(OC)Oc1ccc(S(C)(=O)=O)cc1", "product": "COP(=O)(OC)Oc1c[c]c(S(C)(=O)=O)cc1 + [H]", "bond_dissociation_enthalpy_kj_per_mol": 479}
{"substituent": "carbamoyl", "molecule": "CS(=O)(=O)c1ccc(C(N)=O)cc1", "product": "CS(=O)(=O)c1[c]cc(C(N)=O)cc1 + [H]", "bond_dissociation_enthalpy_kj_per_mol": 479}
{"substituent": "mercapto", "molecule": "CS(=O)(=O)c1ccc(S)cc1", "product": "CS(=O)(=O)c1[c]cc(S)cc1 + [H]", "bond_dissociation_enthalpy_kj_per_mol": 479}
{"substituent": "4-pyridyl", "molecule": "CS(=O)(=O)c1ccc(-c2ccncc2)cc1", "product": "CS(=O)(=O)c1[c]cc(-c2ccncc2)cc1 + [H]", "bond_dissociation_enthalpy_kj_per_mol": 479}
{"substituent": "propynyl", "molecule": "CC#Cc1ccc(S(C)(=O)=O)cc1", "product": "CC#Cc1c[c]c(S(C)(=O)=O)cc1 + [H]", "bond_dissociation_enthalpy_kj_per_mol": 479}
{"substituent": "dimethoxyphosphoryl", "molecule": "COP(=O)(OC)c1ccc(S(C)(=O)=O)cc1", "product": "COP(=O)(OC)c1c[c]c(S(C)(=O)=O)cc1 + [H]", "bond_dissociation_enthalpy_kj_per_mol": 479}
{"substituent": "acetoxy", "molecule": "CC(=O)Oc1ccc(S(C)(=O)=O)cc1", "product": "CC(=O)Oc1c[c]c(S(C)(=O)=O)cc1 + [H]", "bond_dissociation_enthalpy_kj_per_mol": 480}
{"substituent": "chloro", "molecule": "CS(=O)(=O)c1ccc(Cl)cc1", "product": "CS(=O)(=O)c1[c]cc(Cl)cc1 + [H]", "bond_dissociation_enthalpy_kj_per_mol": 480}
{"substituent": "methylsulfonyl", "molecule": "CS(=O)(=O)c1ccc(S(C)(=O)=O)cc1", "product": "CS(=O)(=O)c1[c]cc(S(C)(=O)=O)cc1 + [H]", "bond_dissociation_enthalpy_kj_per_mol": 480}
{"substituent": "nitroamino", "molecule": "CS(=O)(=O)c1ccc(N[N+](=O)[O-])cc1", "product": "CS(=O)(=O)c1[c]cc(N[N+](=O)[O-])cc1 + [H]", "bond_dissociation_enthalpy_kj_per_mol": 480}
{"substituent": "trifluoromethyl", "molecule": "CS(=O)(=O)c1ccc(C(F)(F)F)cc1", "product": "CS(=O)(=O)c1[c]cc(C(F)(F)F)cc1 + [H]", "bond_dissociation_enthalpy_kj_per_mol": 481}
{"substituent": "nitro", "molecule": "CS(=O)(=O)c1ccc([N+](=O)[O-])cc1", "product": "CS(=O)(=O)c1[c]cc([N+](=O)[O-])cc1 + [H]", "bond_dissociation_enthalpy_kj_per_mol": 482}

### Proton affinity

{"substituent": "cyano", "molecule": "N#CCOS(=O)(=O)c1ccccc1", "product": "N#CCOS(=O)(=[OH+])c1ccccc1", "proton_affinity_kj_per_mol": 783}
{"substituent": "trifluoromethoxy", "molecule": "O=S(=O)(OCOC(F)(F)F)c1ccccc1", "product": "O=S(=[OH+])(OCOC(F)(F)F)c1ccccc1", "proton_affinity_kj_per_mol": 787}
{"substituent": "bromo", "molecule": "O=S(=O)(OCBr)c1ccccc1", "product": "O=S(=[OH+])(OCBr)c1ccccc1", "proton_affinity_kj_per_mol": 788}
{"substituent": "trifluoromethyl", "molecule": "O=S(=O)(OCC(F)(F)F)c1ccccc1", "product": "O=S(=[OH+])(OCC(F)(F)F)c1ccccc1", "proton_affinity_kj_per_mol": 792}
{"substituent": "fluoro", "molecule": "O=S(=O)(OCF)c1ccccc1", "product": "O=S(=[OH+])(OCF)c1ccccc1", "proton_affinity_kj_per_mol": 792}
{"substituent": "chloro", "molecule": "O=S(=O)(OCCl)c1ccccc1", "product": "O=S(=[OH+])(OCCl)c1ccccc1", "proton_affinity_kj_per_mol": 796}
{"substituent": "nitro", "molecule": "O=[N+]([O-])COS(=O)(=O)c1ccccc1", "product": "O=[N+]([O-])COS(=O)(=[OH+])c1ccccc1", "proton_affinity_kj_per_mol": 798}
{"substituent": "dihydroxyboryl", "molecule": "O=S(=O)(OCB(O)O)c1ccccc1", "product": "O=S(=[OH+])(OCB(O)O)c1ccccc1", "proton_affinity_kj_per_mol": 806}
{"substituent": "ethynyl", "molecule": "C#CCOS(=O)(=O)c1ccccc1", "product": "C#CCOS(=O)(=[OH+])c1ccccc1", "proton_affinity_kj_per_mol": 809}
{"substituent": "H", "molecule": "COS(=O)(=O)c1ccccc1", "product": "COS(=O)(=[OH+])c1ccccc1", "proton_affinity_kj_per_mol": 812}
{"substituent": "4-pyridyl", "molecule": "O=S(=O)(OCc1ccncc1)c1ccccc1", "product": "O=S(=[OH+])(OCc1ccncc1)c1ccccc1", "proton_affinity_kj_per_mol": 813}
{"substituent": "silyl", "molecule": "O=S(=O)(OC[SiH3])c1ccccc1", "product": "O=S(=[OH+])(OC[SiH3])c1ccccc1", "proton_affinity_kj_per_mol": 813}
{"substituent": "hydroxy", "molecule": "O=S(=O)(OCO)c1ccccc1", "product": "O=S(=[OH+])(OCO)c1ccccc1", "proton_affinity_kj_per_mol": 814}
{"substituent": "methyl", "molecule": "CCOS(=O)(=O)c1ccccc1", "product": "CCOS(=O)(=[OH+])c1ccccc1", "proton_affinity_kj_per_mol": 818}
{"substituent": "methylthio", "molecule": "CSCOS(=O)(=O)c1ccccc1", "product": "CSCOS(=O)(=[OH+])c1ccccc1", "proton_affinity_kj_per_mol": 819}
{"substituent": "vinyl", "molecule": "C=CCOS(=O)(=O)c1ccccc1", "product": "C=CCOS(=O)(=[OH+])c1ccccc1", "proton_affinity_kj_per_mol": 820}
{"substituent": "4-chlorophenyl", "molecule": "O=S(=O)(OCc1ccc(Cl)cc1)c1ccccc1", "product": "O=S(=[OH+])(OCc1ccc(Cl)cc1)c1ccccc1", "proton_affinity_kj_per_mol": 820}
{"substituent": "methoxy", "molecule": "COCOS(=O)(=O)c1ccccc1", "product": "COCOS(=O)(=[OH+])c1ccccc1", "proton_affinity_kj_per_mol": 821}
{"substituent": "mercapto", "molecule": "O=S(=O)(OCS)c1ccccc1", "product": "O=S(=[OH+])(OCS)c1ccccc1", "proton_affinity_kj_per_mol": 821}
{"substituent": "ethyl", "molecule": "CCCOS(=O)(=O)c1ccccc1", "product": "CCCOS(=O)(=[OH+])c1ccccc1", "proton_affinity_kj_per_mol": 824}
{"substituent": "allyl", "molecule": "C=CCCOS(=O)(=O)c1ccccc1", "product": "C=CCCOS(=O)(=[OH+])c1ccccc1", "proton_affinity_kj_per_mol": 825}
{"substituent": "4-fluorophenyl", "molecule": "O=S(=O)(OCc1ccc(F)cc1)c1ccccc1", "product": "O=S(=[OH+])(OCc1ccc(F)cc1)c1ccccc1", "proton_affinity_kj_per_mol": 825}
{"substituent": "isopropenyl", "molecule": "C=C(C)COS(=O)(=O)c1ccccc1", "product": "C=C(C)COS(=O)(=[OH+])c1ccccc1", "proton_affinity_kj_per_mol": 826}
{"substituent": "isopropyl", "molecule": "CC(C)COS(=O)(=O)c1ccccc1", "product": "CC(C)COS(=O)(=[OH+])c1ccccc1", "proton_affinity_kj_per_mol": 826}
{"substituent": "cyanomethyl", "molecule": "N#CCCOS(=O)(=O)c1ccccc1", "product": "N#CCCOS(=O)(=[OH+])c1ccccc1", "proton_affinity_kj_per_mol": 827}
{"substituent": "cyclobutyl", "molecule": "O=S(=O)(OCC1CCC1)c1ccccc1", "product": "O=S(=[OH+])(OCC1CCC1)c1ccccc1", "proton_affinity_kj_per_mol": 828}
{"substituent": "fluoromethyl", "molecule": "O=S(=O)(OCCF)c1ccccc1", "product": "O=S(=[OH+])(OCCF)c1ccccc1", "proton_affinity_kj_per_mol": 828}
{"substituent": "phenoxy", "molecule": "O=S(=O)(OCOc1ccccc1)c1ccccc1", "product": "O=S(=[OH+])(OCOc1ccccc1)c1ccccc1", "proton_affinity_kj_per_mol": 830}
{"substituent": "propynyl", "molecule": "CC#CCOS(=O)(=O)c1ccccc1", "product": "CC#CCOS(=O)(=[OH+])c1ccccc1", "proton_affinity_kj_per_mol": 832}
{"substituent": "trimethylsilyl", "molecule": "C[Si](C)(C)COS(=O)(=O)c1ccccc1", "product": "C[Si](C)(C)COS(=O)(=[OH+])c1ccccc1", "proton_affinity_kj_per_mol": 833}
{"substituent": "methylsulfonyl", "molecule": "CS(=O)(=O)COS(=O)(=O)c1ccccc1", "product": "CS(=O)(=O)COS(=O)(=[OH+])c1ccccc1", "proton_affinity_kj_per_mol": 835}
{"substituent": "phenyl", "molecule": "O=S(=O)(OCc1ccccc1)c1ccccc1", "product": "O=S(=[OH+])(OCc1ccccc1)c1ccccc1", "proton_affinity_kj_per_mol": 837}
{"substituent": "formyl", "molecule": "O=CCOS(=O)(=O)c1ccccc1", "product": "O=CCOS(=O)(=[OH+])c1ccccc1", "proton_affinity_kj_per_mol": 839}
{"substituent": "propargyl", "molecule": "C#CCCOS(=O)(=O)c1ccccc1", "product": "C#CCCOS(=O)(=[OH+])c1ccccc1", "proton_affinity_kj_per_mol": 841}
{"substituent": "4-methylphenyl", "molecule": "Cc1ccc(COS(=O)(=O)c2ccccc2)cc1", "product": "Cc1ccc(COS(=O)(=[OH+])c2ccccc2)cc1", "proton_affinity_kj_per_mol": 843}
{"substituent": "acetoxy", "molecule": "CC(=O)OCOS(=O)(=O)c1ccccc1", "product": "CC(=O)OCOS(=O)(=[OH+])c1ccccc1", "proton_affinity_kj_per_mol": 845}
{"substituent": "4-aminophenyl", "molecule": "Nc1ccc(COS(=O)(=O)c2ccccc2)cc1", "product": "Nc1ccc(COS(=O)(=[OH+])c2ccccc2)cc1", "proton_affinity_kj_per_mol": 856}
{"substituent": "acetyl", "molecule": "CC(=O)COS(=O)(=O)c1ccccc1", "product": "CC(=O)COS(=O)(=[OH+])c1ccccc1", "proton_affinity_kj_per_mol": 859}
{"substituent": "methoxycarbonyl", "molecule": "COC(=O)COS(=O)(=O)c1ccccc1", "product": "COC(=O)COS(=O)(=[OH+])c1ccccc1", "proton_affinity_kj_per_mol": 865}
{"substituent": "carboxymethyl", "molecule": "O=C(O)CCOS(=O)(=O)c1ccccc1", "product": "O=C(O)CCOS(=O)(=[OH+])c1ccccc1", "proton_affinity_kj_per_mol": 868}